**Heats of reaction (computed, gas phase, 298.15 K, from a machine-learned potential, ±3 kJ/mol)**

reaction,type,heat of reaction (kJ/mol),ΔG (kJ/mol)
COC(=O)CC(N)C#N + water (O) = COC(=O)CC(N)C(N)=O,addition of water to the C≡N bond,-92.2,-45.3
COC(=O)CC(N)C#N + water (O) = methanol (CO) + N#CC(N)CC(=O)O,hydrolysis of the C(=O)-O bond,22.1,16.7